Conformers (calculated, gas phase, atoms numbered as in the SMILES, hydrogens last, ±0.1 kcal/mol):

CC(C)[C@@H]1C(=O)OC[C@@H]1CF

conformer  shape                                relative energy (kcal/mol)
1          C1-C2-C4-C5 -64°; C8-C9-C10-F11 65°  0.00
2          C1-C2-C4-C5 55°; C8-C9-C10-F11 61°   1.33
3          C1-C2-C4-C5 -81°; C8-C9-C10-F11 66°  1.53
4          C1-C2-C4-C5 45°; C8-C9-C10-F11 -52°  2.05
5          C1-C2-C4-C5 61°; C8-C9-C10-F11 60°   2.69

CO[C@@H]1[N@@](C)[C@@]1(CCN(N)CN)N(C)C

conformer  shape                                                                                                                         relative energy (kcal/mol)
1          C1-O2-C3-N4 -72°; N4-C6-C7-C8 44°; C6-C7-C8-N9 178°; C7-C8-N9-N10 -72°; C8-N9-N10-H27 -33°                                    0.00
2          C1-O2-C3-N4 -71°; N4-C6-C7-C8 -139°; C6-C7-C8-N9 176°; C7-C8-N9-N10 74°; C8-N9-N10-H27 -161°                                  1.78
3          C1-O2-C3-N4 -73°; N4-C6-C7-C8 78°; C6-C7-C8-N9 -47°; C7-C8-N9-N10 -62°; C8-N9-N10-H27 -169°; hydrogen bond N10-H···N4 2.15 Å  2.09
4          C1-O2-C3-N4 -69°; N4-C6-C7-C8 -109°; C6-C7-C8-N9 -65°; C7-C8-N9-N10 -76°; C8-N9-N10-H27 168°                                  2.26
5          C1-O2-C3-N4 160°; N4-C6-C7-C8 53°; C6-C7-C8-N9 -179°; C7-C8-N9-N10 -176°; C8-N9-N10-H27 164°                                  2.87

CO[C@@H]1[N@@](C)[C@]1(CCN(N)CN)N(C)C

conformer  shape                                                                                         relative energy (kcal/mol)
1          C1-O2-C3-N4 -69°; N4-C6-C7-C8 -92°; C6-C7-C8-N9 72°; C7-C8-N9-N10 76°; C8-N9-N10-H27 -82°     0.00
2          C1-O2-C3-N4 -72°; N4-C6-C7-C8 -88°; C6-C7-C8-N9 -105°; C7-C8-N9-N10 -76°; C8-N9-N10-H27 -35°  2.81
3          C1-O2-C3-N4 -71°; N4-C6-C7-C8 -88°; C6-C7-C8-N9 -102°; C7-C8-N9-N10 -74°; C8-N9-N10-H27 164°  3.09
4          C1-O2-C3-N4 -70°; N4-C6-C7-C8 -78°; C6-C7-C8-N9 -172°; C7-C8-N9-N10 -75°; C8-N9-N10-H27 65°   3.61
5          C1-O2-C3-N4 170°; N4-C6-C7-C8 152°; C6-C7-C8-N9 173°; C7-C8-N9-N10 -174°; C8-N9-N10-H27 -37°  3.86